**Vibrations (calculated, gas phase, harmonic)**

O/N=C/c1nsc(C(O)(F)F)c1C[C@@H]1CCC[C@@H]2CCN[C@@H]2C1, C15H21F2N3O2S:

Frequencies (harmonic, cm-1): 18, 23, 28, 45, 53, 60, 104, 110, 137, 150, 168, 175, 197, 212, 247, 268, 292, 306, 320, 329, 336, 360, 378, 385, 386, 413, 415, 439, 446, 500, 510, 531, 557, 580, 594, 636, 648, 664, 713, 728, 753, 769, 835, 842, 859, 868, 880, 882, 906, 916, 945, 960, 968, 978, 998, 1002, 1011, 1028, 1051, 1056, 1081, 1095, 1101, 1113, 1121, 1139, 1146, 1168, 1186, 1205, 1223, 1232, 1248, 1257, 1263, 1270, 1276, 1299, 1310, 1317, 1331, 1338, 1346, 1368, 1370, 1374, 1374, 1382, 1398, 1400, 1407, 1414, 1420, 1468, 1470, 1480, 1482, 1485, 1493, 1495, 1498, 1504, 1510, 1587, 1678, 3002, 3003, 3010, 3012, 3021, 3027, 3031, 3038, 3039, 3051, 3056, 3060, 3064, 3084, 3094, 3111, 3119, 3146, 3476, 3788, 3839
Zero-point energy: 9.805 eV
Entropy at 298.15 K (vibrations below 60 cm^-1 counted as 60): 640.7 J/(mol K)
Rotational constants (GHz): 0.297, 0.163, 0.138

O/N=C/c1nsnc1[C@@H](CB(O)O)c1nnns1, C6H7BN6O3S2:

Frequencies (harmonic, cm-1): 27, 37, 52, 60, 66, 70, 92, 122, 159, 176, 207, 237, 274, 283, 313, 380, 398, 415, 421, 434, 456, 494, 523, 550, 591, 595, 607, 644, 669, 715, 730, 752, 803, 814, 849, 868, 870, 929, 940, 956, 961, 1012, 1029, 1043, 1061, 1140, 1176, 1204, 1232, 1272, 1286, 1323, 1347, 1365, 1390, 1415, 1429, 1457, 1471, 1486, 1533, 1676, 3034, 3069, 3105, 3156, 3832, 3874, 3877
Zero-point energy: 4.391 eV
Entropy at 298.15 K (vibrations below 60 cm^-1 counted as 60): 564.8 J/(mol K)
Rotational constants (GHz): 0.421, 0.300, 0.229

O/N=C/c1nsnc1O, C3H3N3O2S:

Frequencies (harmonic, cm-1): 113, 164, 180, 276, 380, 385, 393, 408, 497, 550, 623, 666, 760, 765, 806, 862, 919, 965, 1038, 1232, 1273, 1327, 1406, 1469, 1505, 1605, 1669, 3167, 3588, 3833
Zero-point energy: 2.035 eV
Entropy at 298.15 K (vibrations below 60 cm^-1 counted as 60): 364.2 J/(mol K)
Rotational constants (GHz): 3.552, 0.897, 0.716

O/N=C/c1sncc1N(O)C(F)F, C5H5F2N3O2S:

Frequencies (harmonic, cm-1): 50, 86, 109, 134, 155, 163, 194, 258, 283, 313, 361, 385, 415, 443, 517, 532, 562, 579, 654, 688, 706, 731, 800, 871, 908, 954, 963, 1018, 1051, 1087, 1150, 1178, 1240, 1284, 1302, 1375, 1380, 1413, 1430, 1482, 1507, 1579, 1657, 3137, 3166, 3238, 3580, 3835
Zero-point energy: 3.156 eV
Entropy at 298.15 K (vibrations below 60 cm^-1 counted as 60): 454.0 J/(mol K)
Rotational constants (GHz): 0.849, 0.609, 0.392